Tautomeric equilibria (computed, gas phase, 298.15 K, ±1.5 to 4 kJ/mol)

tautomer A: tautomer B; ΔH (A to B) (kJ/mol); ΔG (A to B) (kJ/mol); B at equilibrium (%)
- O=C(O)CCOCOCC(=O)O: O=C(O)CCOCOC=C(O)O; 111; 106; <1
- O=C(O)CCOCOCC(=O)O: O=C(O)COCOCC=C(O)O; 97; 96; <1
- O=C(O)CCOCOCC(=O)O: OC(O)=CCOCOC=C(O)O; 197; 195; <1
- CC(=O)COC(=O)C[Si](C)(C)C: C=C(O)COC(=O)C[Si](C)(C)C; 42; 47; <1
- CC(=O)COC(=O)C[Si](C)(C)C: C=C(O)COC(O)=C[Si](C)(C)C; 157; 157; <1
- CC(=O)COC(=O)C[Si](C)(C)C: CC(O)=COC(O)=C[Si](C)(C)C; 142; 142; <1
- CC(=O)COC(=O)C[Si](C)(C)C: CC(O)=COC(=O)C[Si](C)(C)C; 42; 42; <1
- c1n[nH]c2c1COCO2: c1[nH]nc2c1COCO2; -5; -5; 89
- COCOC(=O)c1cccc(S)c1: COCOC(=O)C1=CC=CC(=S)C1; 105; 103; <1
- NC(=O)CSSC[SiH3]: N=C(O)CSSC[SiH3]; 49; 52; <1
- NC(=O)CSSC[SiH3]: NC(O)=CSSC[SiH3]; 72; 74; <1
- CSC1Cc2c(C(C)=O)cnc(CN)c2C(Br)(CN)O1: C=C(O)c1cnc(CN)c2c1CC(SC)OC2(Br)CN; 49; 50; <1
- NC(=O)C1CCOC1=O: NC(O)=C1CCOC1=O; 42; 42; <1
- NC(=O)C1CCOC1=O: NC(=O)C1=C(O)OCC1; 52; 51; <1
- NC(=O)C1CCOC1=O: N=C(O)C1=C(O)OCC1; 112; 113; <1
- NC(=O)C1CCOC1=O: N=C(O)C1CCOC1=O; 54; 56; <1
- CC(=O)OC1CC(=O)N(C)C1: CC(=O)OC1C=C(O)N(C)C1; 107; 109; <1
- CC(=O)OC1CC(=O)N(C)C1: C=C(O)OC1C=C(O)N(C)C1; 216; 221; <1
- CC(=O)OC1CC(=O)N(C)C1: C=C(O)OC1CC(=O)N(C)C1; 109; 112; <1